Bond strengths, computed (isolated molecules, 298.15 K, ±0.6 kcal/mol)

N#Cc1ccc(-c2cccc(CCl)c2)cc1

{"bond": "C-Cl", "radicals_formed": "[CH2]c1cccc(-c2ccc(C#N)cc2)c1 + chlorine atom, [Cl]", "bond_dissociation_enthalpy_kcal_per_mol": 71.6}
{"bond": "C-H", "radicals_formed": "N#Cc1ccc(-c2cccc([CH]Cl)c2)cc1 + hydrogen atom, [H]", "bond_dissociation_enthalpy_kcal_per_mol": 86.4}
{"bond": "C-C", "radicals_formed": "N#Cc1ccc(-c2c[c]ccc2)cc1 + [CH2]Cl", "bond_dissociation_enthalpy_kcal_per_mol": 100.8}
{"bond": "C-H", "radicals_formed": "N#Cc1ccc(-c2[c]ccc(CCl)c2)cc1 + hydrogen atom, [H]", "bond_dissociation_enthalpy_kcal_per_mol": 112.9}
{"bond": "C-H", "radicals_formed": "N#Cc1ccc(-c2[c]c(CCl)ccc2)cc1 + hydrogen atom, [H]", "bond_dissociation_enthalpy_kcal_per_mol": 113.1}
{"bond": "C-H", "radicals_formed": "N#Cc1ccc(-c2c[c]cc(CCl)c2)cc1 + hydrogen atom, [H]", "bond_dissociation_enthalpy_kcal_per_mol": 113.1}
{"bond": "C-H", "radicals_formed": "N#Cc1c[c]c(-c2cccc(CCl)c2)cc1 + hydrogen atom, [H]", "bond_dissociation_enthalpy_kcal_per_mol": 113.2}
{"bond": "C-H", "radicals_formed": "N#Cc1ccc(-c2cc[c]c(CCl)c2)cc1 + hydrogen atom, [H]", "bond_dissociation_enthalpy_kcal_per_mol": 113.6}
{"bond": "C-H", "radicals_formed": "N#Cc1[c]cc(-c2cccc(CCl)c2)cc1 + hydrogen atom, [H]", "bond_dissociation_enthalpy_kcal_per_mol": 114.5}
{"bond": "C-C", "radicals_formed": "N#Cc1cc[c]cc1 + ClCc1c[c]ccc1", "bond_dissociation_enthalpy_kcal_per_mol": 118.8}
{"bond": "C-C", "radicals_formed": "[C]#N + ClCc1cccc(-c2cc[c]cc2)c1", "bond_dissociation_enthalpy_kcal_per_mol": 134.0}

CC(=O)OC(=O)Cc1ccc(C)cc1

{"bond": "C-C", "radicals_formed": "CC(=O)O[C]=O + [CH2]c1ccc(C)cc1", "bond_dissociation_enthalpy_kcal_per_mol": 78.1}
{"bond": "C-H", "radicals_formed": "CC(=O)OC(=O)[CH]c1ccc(C)cc1 + hydrogen atom, [H]", "bond_dissociation_enthalpy_kcal_per_mol": 85.3}
{"bond": "C-H", "radicals_formed": "[CH2]c1ccc(CC(=O)OC(C)=O)cc1 + hydrogen atom, [H]", "bond_dissociation_enthalpy_kcal_per_mol": 90.4}
{"bond": "C-O", "radicals_formed": "CC([O])=O + Cc1ccc(C[C]=O)cc1", "bond_dissociation_enthalpy_kcal_per_mol": 90.6}
{"bond": "C-O", "radicals_formed": "acetyl radical, C[C]=O + Cc1ccc(CC([O])=O)cc1", "bond_dissociation_enthalpy_kcal_per_mol": 90.8}
{"bond": "C-C", "radicals_formed": "methyl radical, [CH3] + Cc1ccc(CC(=O)O[C]=O)cc1", "bond_dissociation_enthalpy_kcal_per_mol": 92.1}
{"bond": "C-H", "radicals_formed": "[CH2]C(=O)OC(=O)Cc1ccc(C)cc1 + hydrogen atom, [H]", "bond_dissociation_enthalpy_kcal_per_mol": 98.8}
{"bond": "C-C", "radicals_formed": "[CH2]C(=O)OC(C)=O + Cc1cc[c]cc1", "bond_dissociation_enthalpy_kcal_per_mol": 99.3}
{"bond": "C-C", "radicals_formed": "CC(=O)OC(=O)Cc1cc[c]cc1 + methyl radical, [CH3]", "bond_dissociation_enthalpy_kcal_per_mol": 103.6}
{"bond": "C-H", "radicals_formed": "CC(=O)OC(=O)Cc1c[c]c(C)cc1 + hydrogen atom, [H]", "bond_dissociation_enthalpy_kcal_per_mol": 112.6}
{"bond": "C-H", "radicals_formed": "CC(=O)OC(=O)Cc1[c]cc(C)cc1 + hydrogen atom, [H]", "bond_dissociation_enthalpy_kcal_per_mol": 112.7}

Oc1cc(Cc2ccccc2)ccn1

{"bond": "C-H", "radicals_formed": "Oc1cc([CH]c2ccccc2)ccn1 + hydrogen atom, [H]", "bond_dissociation_enthalpy_kcal_per_mol": 83.8}
{"bond": "C-C", "radicals_formed": "Oc1c[c]ccn1 + benzyl radical, [CH2]c1ccccc1", "bond_dissociation_enthalpy_kcal_per_mol": 91.2}
{"bond": "C-C", "radicals_formed": "[CH2]c1ccnc(O)c1 + phenyl radical, [c]1ccccc1", "bond_dissociation_enthalpy_kcal_per_mol": 91.9}
{"bond": "O-H", "radicals_formed": "[O]c1cc(Cc2ccccc2)ccn1 + hydrogen atom, [H]", "bond_dissociation_enthalpy_kcal_per_mol": 96.8}
{"bond": "C-H", "radicals_formed": "Oc1cc(Cc2ccccc2)c[c]n1 + hydrogen atom, [H]", "bond_dissociation_enthalpy_kcal_per_mol": 108.7}
{"bond": "C-H", "radicals_formed": "Oc1cc(Cc2c[c]ccc2)ccn1 + hydrogen atom, [H]", "bond_dissociation_enthalpy_kcal_per_mol": 112.6}
{"bond": "C-H", "radicals_formed": "Oc1cc(Cc2[c]cccc2)ccn1 + hydrogen atom, [H]", "bond_dissociation_enthalpy_kcal_per_mol": 112.6}
{"bond": "C-H", "radicals_formed": "Oc1cc(Cc2cc[c]cc2)ccn1 + hydrogen atom, [H]", "bond_dissociation_enthalpy_kcal_per_mol": 113.0}
{"bond": "C-H", "radicals_formed": "Oc1[c]c(Cc2ccccc2)ccn1 + hydrogen atom, [H]", "bond_dissociation_enthalpy_kcal_per_mol": 114.8}
{"bond": "C-O", "radicals_formed": "hydroxyl radical, [OH] + [c]1cc(Cc2ccccc2)ccn1", "bond_dissociation_enthalpy_kcal_per_mol": 115.0}
{"bond": "C-H", "radicals_formed": "Oc1cc(Cc2ccccc2)[c]cn1 + hydrogen atom, [H]", "bond_dissociation_enthalpy_kcal_per_mol": 115.1}

CC(C)CCC(C)S

{"bond": "C-S", "radicals_formed": "C[CH]CCC(C)C + sulfanyl radical, [SH]", "bond_dissociation_enthalpy_kcal_per_mol": 73.9}
{"bond": "C-C", "radicals_formed": "[CH2]CC(C)C + C[CH]S", "bond_dissociation_enthalpy_kcal_per_mol": 83.0}
{"bond": "C-C", "radicals_formed": "CC(C)CC[CH]S + methyl radical, [CH3]", "bond_dissociation_enthalpy_kcal_per_mol": 83.7}
{"bond": "C-C", "radicals_formed": "isopropyl radical, C[CH]C + [CH2]CC(C)S", "bond_dissociation_enthalpy_kcal_per_mol": 87.1}
{"bond": "S-H", "radicals_formed": "CC(C)CCC(C)[S] + hydrogen atom, [H]", "bond_dissociation_enthalpy_kcal_per_mol": 87.3}
{"bond": "C-C", "radicals_formed": "[CH2]C(C)C + [CH2]C(C)S", "bond_dissociation_enthalpy_kcal_per_mol": 87.8}
{"bond": "C-C", "radicals_formed": "methyl radical, [CH3] + C[CH]CCC(C)S", "bond_dissociation_enthalpy_kcal_per_mol": 87.9}
{"bond": "C-H", "radicals_formed": "C[C](S)CCC(C)C + hydrogen atom, [H]", "bond_dissociation_enthalpy_kcal_per_mol": 92.6}
{"bond": "C-H", "radicals_formed": "C[C](C)CCC(C)S + hydrogen atom, [H]", "bond_dissociation_enthalpy_kcal_per_mol": 96.4}
{"bond": "C-H", "radicals_formed": "CC(S)[CH]CC(C)C + hydrogen atom, [H]", "bond_dissociation_enthalpy_kcal_per_mol": 97.1}
{"bond": "C-H", "radicals_formed": "CC(C)[CH]CC(C)S + hydrogen atom, [H]", "bond_dissociation_enthalpy_kcal_per_mol": 98.9}
{"bond": "C-H", "radicals_formed": "[CH2]C(S)CCC(C)C + hydrogen atom, [H]", "bond_dissociation_enthalpy_kcal_per_mol": 100.5}
{"bond": "C-H", "radicals_formed": "[CH2]C(C)CCC(C)S + hydrogen atom, [H]", "bond_dissociation_enthalpy_kcal_per_mol": 101.6}

CC(=O)CC(N)COC(C)=O

{"bond": "C-C", "radicals_formed": "[CH2]C(C)=O + CC(=O)OC[CH]N", "bond_dissociation_enthalpy_kcal_per_mol": 76.3}
{"bond": "C-C", "radicals_formed": "CC(=O)C[CH]N + [CH2]OC(C)=O", "bond_dissociation_enthalpy_kcal_per_mol": 83.3}
{"bond": "C-C", "radicals_formed": "acetyl radical, C[C]=O + [CH2]C(N)COC(C)=O", "bond_dissociation_enthalpy_kcal_per_mol": 85.6}
{"bond": "C-C", "radicals_formed": "methyl radical, [CH3] + CC(=O)OCC(N)C[C]=O", "bond_dissociation_enthalpy_kcal_per_mol": 85.9}
{"bond": "C-N", "radicals_formed": "CC(=O)C[CH]COC(C)=O + amino radical, [NH2]", "bond_dissociation_enthalpy_kcal_per_mol": 87.7}
{"bond": "C-H", "radicals_formed": "CC(=O)C[C](N)COC(C)=O + hydrogen atom, [H]", "bond_dissociation_enthalpy_kcal_per_mol": 88.9}
{"bond": "C-O", "radicals_formed": "[CH2]C(N)CC(C)=O + CC([O])=O", "bond_dissociation_enthalpy_kcal_per_mol": 90.0}
{"bond": "C-C", "radicals_formed": "CC(=O)CC(N)CO[C]=O + methyl radical, [CH3]", "bond_dissociation_enthalpy_kcal_per_mol": 94.4}
{"bond": "C-H", "radicals_formed": "CC(=O)[CH]C(N)COC(C)=O + hydrogen atom, [H]", "bond_dissociation_enthalpy_kcal_per_mol": 95.3}
{"bond": "C-H", "radicals_formed": "[CH2]C(=O)CC(N)COC(C)=O + hydrogen atom, [H]", "bond_dissociation_enthalpy_kcal_per_mol": 96.5}
{"bond": "C-H", "radicals_formed": "[CH2]C(=O)OCC(N)CC(C)=O + hydrogen atom, [H]", "bond_dissociation_enthalpy_kcal_per_mol": 98.7}
{"bond": "C-H", "radicals_formed": "CC(=O)CC(N)[CH]OC(C)=O + hydrogen atom, [H]", "bond_dissociation_enthalpy_kcal_per_mol": 99.6}
{"bond": "C-O", "radicals_formed": "CC(=O)CC(N)C[O] + acetyl radical, C[C]=O", "bond_dissociation_enthalpy_kcal_per_mol": 100.1}
{"bond": "N-H", "radicals_formed": "CC(=O)CC([NH])COC(C)=O + hydrogen atom, [H]", "bond_dissociation_enthalpy_kcal_per_mol": 102.0}

SC1COC(c2ccccc2)C1

{"bond": "C-S", "radicals_formed": "sulfanyl radical, [SH] + [CH]1COC(c2ccccc2)C1", "bond_dissociation_enthalpy_kcal_per_mol": 72.6}
{"bond": "C-H", "radicals_formed": "SC1CO[C](c2ccccc2)C1 + hydrogen atom, [H]", "bond_dissociation_enthalpy_kcal_per_mol": 80.6}
{"bond": "S-H", "radicals_formed": "[S]C1COC(c2ccccc2)C1 + hydrogen atom, [H]", "bond_dissociation_enthalpy_kcal_per_mol": 87.6}
{"bond": "C-H", "radicals_formed": "SC1[CH]OC(c2ccccc2)C1 + hydrogen atom, [H]", "bond_dissociation_enthalpy_kcal_per_mol": 92.0}
{"bond": "C-H", "radicals_formed": "S[C]1COC(c2ccccc2)C1 + hydrogen atom, [H]", "bond_dissociation_enthalpy_kcal_per_mol": 92.9}
{"bond": "C-H", "radicals_formed": "SC1[CH]C(c2ccccc2)OC1 + hydrogen atom, [H]", "bond_dissociation_enthalpy_kcal_per_mol": 97.1}
{"bond": "C-C", "radicals_formed": "SC1C[CH]OC1 + phenyl radical, [c]1ccccc1", "bond_dissociation_enthalpy_kcal_per_mol": 97.9}
{"bond": "C-H", "radicals_formed": "SC1COC(c2[c]cccc2)C1 + hydrogen atom, [H]", "bond_dissociation_enthalpy_kcal_per_mol": 112.2}
{"bond": "C-H", "radicals_formed": "SC1COC(c2c[c]ccc2)C1 + hydrogen atom, [H]", "bond_dissociation_enthalpy_kcal_per_mol": 112.5}
{"bond": "C-H", "radicals_formed": "SC1COC(c2cc[c]cc2)C1 + hydrogen atom, [H]", "bond_dissociation_enthalpy_kcal_per_mol": 113.0}